Geometry of CNc1ncc(NS(=O)(=O)[C@H]2SCCc3n[nH]nc32)nn1, C9H12N8O2S2 (calculated, gas phase, Å, at the energy minimum)

33
CNc1ncc(NS(=O)(=O)[C@H]2SCCc3n[nH]nc32)nn1
C -3.586 2.682 3.771
N -3.115 1.318 3.860
C -2.625 0.653 2.793
N -2.363 -0.666 2.981
C -1.849 -1.283 1.949
C -1.589 -0.578 0.757
N -1.070 -1.230 -0.388
S 0.463 -1.843 -0.326
O 0.640 -2.652 -1.485
O 0.638 -2.365 0.988
C 1.526 -0.387 -0.515
S 3.243 -0.793 -0.133
C 3.773 -1.446 -1.741
C 3.719 -0.392 -2.839
C 2.343 0.171 -2.910
N 1.801 0.734 -3.989
N 0.575 1.035 -3.593
N 0.260 0.723 -2.349
C 1.385 0.174 -1.887
N -1.892 0.695 0.631
N -2.446 1.339 1.661
H -2.793 3.329 3.405
H -4.435 2.773 3.093
H -3.880 3.005 4.764
H -3.364 0.747 4.645
H -1.633 -2.339 2.030
H -1.208 -0.677 -1.231
H 1.192 0.317 0.249
H 4.793 -1.786 -1.570
H 3.156 -2.308 -1.990
H 4.438 0.401 -2.626
H 3.983 -0.834 -3.799
H -0.082 1.483 -4.205

Rotational constants (GHz): 0.542, 0.156, 0.141